Calculated proton affinities (isolated molecules, 298.15 K, machine-learned potential, ±0.02 eV):

C[Si](C)(C)CN:

ion formed: atom | proton affinity (eV)
C[Si](C)(C)C[NH3+]: N | 9.693

CCc1csnn1:

CCc1csn[nH+]1: N | 9.184
CCc1cs[nH+]n1: N | 8.906

COc1ncc(N)nn1:

COc1ncc(N)n[nH+]1: N | 9.695
COc1ncc(N)[nH+]n1: N | 9.485
COc1nnc(N)c[nH+]1: N | 9.137
COc1ncc([NH3+])nn1: N | 8.603
C[OH+]c1ncc(N)nn1: O | 8.025

CCCNC(=O)CC=O:

CCCNC(=[OH+])CC=O: O | 9.377

O=C1CC(CF)C(=O)N1:

O=C1CC(CF)C(=[OH+])N1: O | 8.516
O=C1NC(=[OH+])CC1CF: O | 8.479

CSC1CSCCC1F:

CSC1C[SH+]CCC1F: S | 8.928
C[SH+]C1CSCCC1F: S | 8.803

CCN(C)C=CC(=O)O:

CCN(C)C=CC(O)=[OH+]: O | 9.575
CC[NH+](C)C=CC(=O)O: N | 9.533

C#Cc1nc(CC)cs1:

C#Cc1[nH+]c(CC)cs1: N | 9.583

O=C(C[N+](=O)[O-])OCS:

O=[N+]([O-])CC(=[OH+])OCS: O | 8.285
O=C(C[N+](=O)[O-])OC[SH2+]: S | 7.921

COCCCC(=O)O:

C[OH+]CCCC(=O)O: O | 9.299